**Enthalpies of homolysis, calculated (isolated molecules, 298.15 K, some bonds left out, ±2 kJ/mol)**

O=Cc1ccsc1:

bond	radicals formed	enthalpy of homolysis (kJ/mol)
C-C	[CH]=O + [c]1ccsc1	426
C-H	O=[C]c1ccsc1 + [H]	380
C-H	O=Cc1[c]csc1 + [H]	489
C-H	O=Cc1c[c]sc1 + [H]	493
C-H	O=Cc1[c]scc1 + [H]	496

COC(=O)c1ccc(C(N)=O)nc1:

bond	radicals formed	enthalpy of homolysis (kJ/mol)
C-O	[CH3] + NC(=O)c1ccc(C([O])=O)cn1	373
C-O	C[O] + NC(=O)c1ccc([C]=O)cn1	425
C-C	CO[C]=O + NC(=O)c1cc[c]cn1	451
C-C	COC(=O)c1cc[c]nc1 + N[C]=O	418
C-N	COC(=O)c1ccc([C]=O)nc1 + [NH2]	441
C-H	[CH2]OC(=O)c1ccc(C(N)=O)nc1 + [H]	416
C-H	COC(=O)c1[c]cc(C(N)=O)nc1 + [H]	475
C-H	COC(=O)c1c[c]c(C(N)=O)nc1 + [H]	485
N-H	COC(=O)c1ccc(C([NH])=O)nc1 + [H]	488
C-H	COC(=O)c1[c]nc(C(N)=O)cc1 + [H]	456

NCC(=O)NC[N+](=O)[O-]:

bond	radicals formed	enthalpy of homolysis (kJ/mol)
C-N	[NH2] + [CH2]C(=O)NC[N+](=O)[O-]	355
C-C	[CH2]N + O=[C]NC[N+](=O)[O-]	360
C-N	NC[C]=O + [NH]C[N+](=O)[O-]	409
C-N	[NH]C(=O)CN + [CH2][N+](=O)[O-]	415
N-H	[NH]CC(=O)NC[N+](=O)[O-] + [H]	421
C-H	N[CH]C(=O)NC[N+](=O)[O-] + [H]	344
N-H	NCC(=O)[N]C[N+](=O)[O-] + [H]	470
C-H	NCC(=O)N[CH][N+](=O)[O-] + [H]	369
C-N	[CH2]NC(=O)CN + O=[N+][O-]	232

NS(=O)(=O)C(Oc1cccc(F)c1)C(O)OB(O)n1ncnn1:

bond	radicals formed	enthalpy of homolysis (kJ/mol)
N-S	[NH2] + O=[S](=O)C(Oc1cccc(F)c1)C(O)OB(O)n1ncnn1	323
C-S	N[S](=O)=O + OB(OC(O)[CH]Oc1cccc(F)c1)n1ncnn1	291
C-O	NS(=O)(=O)[CH]C(O)OB(O)n1ncnn1 + [O]c1cccc(F)c1	266
C-O	NS(=O)(=O)C([O])C(O)OB(O)n1ncnn1 + Fc1c[c]ccc1	430
C-F	NS(=O)(=O)C(Oc1c[c]ccc1)C(O)OB(O)n1ncnn1 + [F]	528
C-C	NS(=O)(=O)[CH]Oc1cccc(F)c1 + O[CH]OB(O)n1ncnn1	363
C-O	NS(=O)(=O)C([CH]OB(O)n1ncnn1)Oc1cccc(F)c1 + [OH]	421
C-O	NS(=O)(=O)C([CH]O)Oc1cccc(F)c1 + [O]B(O)n1ncnn1	414
B-O	NS(=O)(=O)C(Oc1cccc(F)c1)C([O])O + O[B]n1ncnn1	588
B-O	NS(=O)(=O)C(Oc1cccc(F)c1)C(O)O[B]n1ncnn1 + [OH]	640
B-N	NS(=O)(=O)C(Oc1cccc(F)c1)C(O)O[B]O + C1=N[N]N=N1	569
N-H	[NH]S(=O)(=O)C(Oc1cccc(F)c1)C(O)OB(O)n1ncnn1 + [H]	453
C-H	NS(=O)(=O)[C](Oc1cccc(F)c1)C(O)OB(O)n1ncnn1 + [H]	405
C-H	NS(=O)(=O)C(Oc1[c]ccc(F)c1)C(O)OB(O)n1ncnn1 + [H]	486
C-H	NS(=O)(=O)C(Oc1c[c]cc(F)c1)C(O)OB(O)n1ncnn1 + [H]	474
C-H	NS(=O)(=O)C(Oc1cc[c]c(F)c1)C(O)OB(O)n1ncnn1 + [H]	484
C-H	NS(=O)(=O)C(Oc1[c]c(F)ccc1)C(O)OB(O)n1ncnn1 + [H]	484
C-H	NS(=O)(=O)C(Oc1cccc(F)c1)[C](O)OB(O)n1ncnn1 + [H]	408
O-H	NS(=O)(=O)C(Oc1cccc(F)c1)C([O])OB(O)n1ncnn1 + [H]	449
O-H	NS(=O)(=O)C(Oc1cccc(F)c1)C(O)OB([O])n1ncnn1 + [H]	509
C-H	NS(=O)(=O)C(Oc1cccc(F)c1)C(O)OB(O)n1n[c]nn1 + [H]	509

C#CCNC(C(=O)O)c1ccc(C#N)cc1:

bond	radicals formed	enthalpy of homolysis (kJ/mol)
C-C	[C]#C + [CH2]NC(C(=O)O)c1ccc(C#N)cc1	491
C-N	C#C[CH2] + N#Cc1ccc(C([NH])C(=O)O)cc1	309
C-N	C#CC[NH] + N#Cc1ccc([CH]C(=O)O)cc1	290
C-C	C#CCN[CH]c1ccc(C#N)cc1 + O=[C]O	301
C-O	C#CCNC([C]=O)c1ccc(C#N)cc1 + [OH]	461
C-C	C#CCN[CH]C(=O)O + N#Cc1cc[c]cc1	354
C-C	C#CCNC(C(=O)O)c1cc[c]cc1 + [C]#N	560
C-H	[C]#CCNC(C(=O)O)c1ccc(C#N)cc1 + [H]	555
C-H	C#C[CH]NC(C(=O)O)c1ccc(C#N)cc1 + [H]	347
N-H	C#CC[N]C(C(=O)O)c1ccc(C#N)cc1 + [H]	415
C-H	C#CCN[C](C(=O)O)c1ccc(C#N)cc1 + [H]	323
C-H	C#CCNC(C(=O)O)c1[c]cc(C#N)cc1 + [H]	476
C-H	C#CCNC(C(=O)O)c1c[c]c(C#N)cc1 + [H]	479

NCCC(=O)OP(=O)(O)O:

bond	radicals formed	enthalpy of homolysis (kJ/mol)
C-N	[NH2] + [CH2]CC(=O)OP(=O)(O)O	367
C-C	[CH2]N + [CH2]C(=O)OP(=O)(O)O	338
C-C	[CH2]CN + O=[C]OP(=O)(O)O	413
C-O	NCC[C]=O + [O]P(=O)(O)O	430
O-P	NCCC([O])=O + O=[P](O)O	468
O-P	NCCC(=O)O[P](=O)O + [OH]	520
N-H	[NH]CCC(=O)OP(=O)(O)O + [H]	423
C-H	N[CH]CC(=O)OP(=O)(O)O + [H]	392
C-H	NC[CH]C(=O)OP(=O)(O)O + [H]	400
O-H	NCCC(=O)OP([O])(=O)O + [H]	466